Tautomers (computed, gas phase, 298.15 K, ±0.5 kcal/mol)

tautomer A: tautomer B, ΔH (A to B) (kcal/mol), ΔG (A to B) (kcal/mol), B at equilibrium (%)
NCC1=C(O)CCC(O)C1: NCC1CC(O)CCC1=O, -6.3, -6.5, >99
NCC1CC(O)CC=C1O: NCC1CC(O)CCC1=O, -7.5, -8.0, >99
NC(O)=CNS(=O)(=O)c1ccccc1: NC(=O)CNS(=O)(=O)c1ccccc1, -23.0, -23.1, >99
N=C(O)CNS(=O)(=O)c1ccccc1: NC(=O)CNS(=O)(=O)c1ccccc1, -12.6, -13.3, >99
C#CC1CCCC(=C(O)OC)C1: C#CC1CCCC(C(=O)OC)C1, -27.6, -26.9, >99
CONC(Cl)=C(O)O: CONC(Cl)C(=O)O, -18.7, -19.3, >99
C=C(O)OC1CC(F)CO1: CC(=O)OC1CC(F)CO1, -24.6, -25.7, >99
CC#CC=C(O)SCC(F)F: CC#CCC(=O)SCC(F)F, -11.3, -11.4, >99
C=C(O)Nc1cc(N(C)C)on1: CC(=O)Nc1cc(N(C)C)on1, -24.6, -25.3, >99
CC(=O)N=c1cc(N(C)C)o[nH]1: CC(=O)Nc1cc(N(C)C)on1, -14.1, -14.5, >99
CC(O)=Nc1cc(N(C)C)on1: CC(=O)Nc1cc(N(C)C)on1, -6.2, -7.1, >99
C=C(O)N=c1cc(N(C)C)o[nH]1: CC(=O)Nc1cc(N(C)C)on1, -38.1, -39.1, >99
CC(=O)N=c1ncc(C)c[nH]1: CC(=O)Nc1ncc(C)cn1, -11.2, -11.5, >99
CC(O)=Nc1ncc(C)cn1: CC(=O)Nc1ncc(C)cn1, -7.7, -8.1, >99
C=C(O)Nc1ncc(C)cn1: CC(=O)Nc1ncc(C)cn1, -17.6, -18.1, >99
C=C(O)N=c1ncc(C)c[nH]1: CC(=O)Nc1ncc(C)cn1, -36.2, -37.1, >99
CCC=C(O)SCN: CCCC(=O)SCN, -17.6, -17.8, >99
C=C(O)OC(O)C(=O)OCOC: COCOC(=O)C(O)OC(C)=O, -26.2, -26.8, >99
C=C(O)OC(O)=C(O)OCOC: COCOC(=O)C(O)OC(C)=O, -53.1, -53.8, >99
COCOC(O)=C(O)OC(C)=O: COCOC(=O)C(O)OC(C)=O, -28.6, -29.1, >99
C=C(O)OC(=O)C(O)OCOC: COCOC(=O)C(O)OC(C)=O, -26.7, -27.7, >99